# Computed enthalpies of isomers (gas phase, 298.15 K, from a machine-learned potential, ±0.014 eV)

## C10H11ClN12O

isomer: ΔH relative to the lowest isomer listed (eV)
CN(c1nn[nH]c1N)c1c(Cl)nc(/N=C/c2nc[nH]n2)n1C(N)=O: 0.000
CN(c1nn[nH]c1N)c1c(Cl)nc(/N=C\c2nc[nH]n2)n1C(N)=O: 0.106

## C9H13F3N2O4S

C=C[C@@H]1C[C@@](CO)(O[C@@H]([N+](=O)[O-])C(F)(F)F)SCN1: 0.000
C=C[C@@H]1C[C@@](CO)(O[C@H]([N+](=O)[O-])C(F)(F)F)SCN1: 0.062
C=C[C@@H]1C[C@](CO)(O[C@@H]([N+](=O)[O-])C(F)(F)F)SCN1: 0.153
C=C[C@@H]1C[C@](CO)(O[C@H]([N+](=O)[O-])C(F)(F)F)SCN1: 0.221

## C5H11ClS

CSCC(C)(C)Cl: 0.000
CSCC[C@@H](C)Cl: 0.101
CC(C)C[C@@H](S)Cl: 0.110
CSC[C@@H](C)CCl: 0.182
SCCCCCCl: 0.187
CC(C)CSCCl: 0.222